Geometry and vibrations of CN[C@@H]1C[C@H](CO)[C@@]2(O)NCCCC[C@H]2C1, C12H24N2O2 (calculated, gas phase, Å, at the energy minimum):

Harmonic vibrations (cm^-1): 57, 78, 93, 114, 145, 164, 188, 207, 223, 245, 256, 277, 301, 321, 330, 355, 362, 388, 415, 434, 478, 492, 512, 529, 589, 610, 627, 680, 721, 798, 823, 840, 853, 869, 875, 898, 943, 961, 976, 997, 1007, 1025, 1035, 1050, 1073, 1092, 1110, 1116, 1121, 1128, 1138, 1140, 1155, 1173, 1186, 1200, 1219, 1231, 1246, 1266, 1268, 1281, 1302, 1310, 1321, 1336, 1347, 1355, 1374, 1382, 1389, 1391, 1393, 1402, 1406, 1411, 1424, 1461, 1466, 1481, 1484, 1493, 1494, 1500, 1505, 1508, 1511, 1518, 1526, 1528, 2902, 2964, 2990, 3006, 3012, 3018, 3020, 3023, 3037, 3043, 3048, 3063, 3064, 3072, 3081, 3085, 3086, 3092, 3098, 3127, 3512, 3519, 3704, 3816
Zero-point energy: 961.1 kJ/mol
Entropy at 298.15 K (vibrations below 60 cm^-1 counted as 60): 515.7 J/(mol K)
Rotational constants (GHz): 0.716, 0.414, 0.307

40
CN[C@@H]1C[C@H](CO)[C@@]2(O)NCCCC[C@H]2C1
C -2.33 3.61 1.12
N -1.05 3.02 1.46
C -0.73 1.83 0.68
C -1.56 0.64 1.14
C -1.24 -0.63 0.36
C -2.13 -1.76 0.89
O -2.12 -2.95 0.13
C 0.26 -0.97 0.41
O 0.66 -1.31 1.73
N 0.48 -2.14 -0.44
C 1.86 -2.42 -0.85
C 2.24 -1.76 -2.17
C 2.37 -0.24 -2.12
C 1.22 0.50 -1.46
C 1.15 0.24 0.05
C 0.74 1.48 0.86
H -2.46 3.78 0.04
H -2.42 4.57 1.63
H -3.14 2.98 1.47
H -0.31 3.70 1.31
H -0.94 1.99 -0.39
H -1.36 0.48 2.20
H -2.63 0.85 1.04
H -1.51 -0.47 -0.69
H -3.16 -1.41 0.89
H -1.87 -1.95 1.94
H -1.18 -3.18 0.02
H 0.29 -2.17 1.93
H -0.10 -2.04 -1.27
H 2.52 -2.13 -0.04
H 1.96 -3.50 -0.96
H 3.17 -2.19 -2.53
H 1.47 -2.03 -2.91
H 2.50 0.13 -3.14
H 3.29 0.02 -1.59
H 0.27 0.25 -1.95
H 1.36 1.57 -1.62
H 2.15 -0.02 0.39
H 0.91 1.30 1.92
H 1.36 2.32 0.55